# Calculated conformers of C=CCC1=C[C@@H]1C=O (gas phase, atoms numbered as in the SMILES, hydrogens last, machine-learned potential, ±0.4 kJ/mol)

conformer  shape                                                   relative energy (kJ/mol)
1          C1-C2-C3-C4 -121°; C2-C3-C4-C5 127°; C5-C6-C7-O8 154°   0.00
2          C1-C2-C3-C4 120°; C2-C3-C4-C5 2°; C5-C6-C7-O8 152°      0.15
3          C1-C2-C3-C4 -122°; C2-C3-C4-C5 3°; C5-C6-C7-O8 153°     0.32
4          C1-C2-C3-C4 -16°; C2-C3-C4-C5 118°; C5-C6-C7-O8 153°    3.56
5          C1-C2-C3-C4 -115°; C2-C3-C4-C5 -120°; C5-C6-C7-O8 -31°  5.68